**Calculated geometry (gas phase, Å, at the energy minimum)**

34
C10H19N3OS
O -3.020 -1.518 -0.101
C -0.105 0.833 -2.008
H 0.288 -0.077 -2.464
C -0.163 0.656 -0.494
H 2.105 -3.688 -0.004
C 0.274 3.277 -1.621
H 0.612 -4.015 0.899
H 0.015 -2.857 3.153
C 0.113 -0.980 2.077
H -0.735 3.533 -1.981
H -1.146 -2.265 0.912
C -0.626 1.948 0.175
C -2.280 -0.604 -0.417
N -0.969 -0.494 -0.081
H -0.758 -0.558 2.583
H -0.622 1.822 1.258
S 2.197 -2.775 2.165
H 0.746 2.216 -3.434
H 0.060 3.857 0.324
C 1.354 -3.246 0.646
C 0.735 -2.061 2.949
C 0.761 2.040 -2.358
N 0.291 3.017 -0.187
N 0.761 -2.096 -0.021
H -2.632 0.240 -1.026
H 1.795 1.844 -2.066
H 0.850 0.447 -0.152
H -1.662 2.159 -0.136
H 1.061 -1.652 3.904
H 0.926 4.124 -1.828
H -1.113 0.988 -2.403
H 0.398 -2.400 -0.918
H 0.843 -0.185 1.919
C -0.355 -1.528 0.733

Structure: O=CN([C@H]1CCCNC1)[C@@H]1CCSCN1